**Interaction energies, computed (gas phase, molecules kept rigid in the shapes that they have in contact, zero with the same shapes far apart, ±0.004 eV)**

**pyrrole, c1cc[nH]c1 and acetaldehyde, CC=O, H···O**

{"distance_angstrom": 1.61, "interaction_energy_ev": -0.107}
{"distance_angstrom": 1.81, "interaction_energy_ev": -0.247}
{"distance_angstrom": 2.01, "interaction_energy_ev": -0.278}
{"distance_angstrom": 2.21, "interaction_energy_ev": -0.262}
{"distance_angstrom": 2.41, "interaction_energy_ev": -0.229}
{"distance_angstrom": 2.71, "interaction_energy_ev": -0.178}
{"distance_angstrom": 3.01, "interaction_energy_ev": -0.134}
{"distance_angstrom": 3.51, "interaction_energy_ev": -0.084}
{"distance_angstrom": 4.01, "interaction_energy_ev": -0.054}
{"distance_angstrom": 5.01, "interaction_energy_ev": -0.026}
{"distance_angstrom": 6.01, "interaction_energy_ev": -0.014}
{"distance_angstrom": 8.01, "interaction_energy_ev": -0.006}

**cyclopentane, C1CCCC1 and fluorine, FF, C···F**

{"distance_angstrom": 3.06, "interaction_energy_ev": -0.014}
{"distance_angstrom": 3.26, "interaction_energy_ev": -0.042}
{"distance_angstrom": 3.46, "interaction_energy_ev": -0.048}
{"distance_angstrom": 3.66, "interaction_energy_ev": -0.045}
{"distance_angstrom": 3.86, "interaction_energy_ev": -0.038}
{"distance_angstrom": 4.16, "interaction_energy_ev": -0.028}
{"distance_angstrom": 4.46, "interaction_energy_ev": -0.020}
{"distance_angstrom": 4.96, "interaction_energy_ev": -0.012}
{"distance_angstrom": 5.46, "interaction_energy_ev": -0.007}
{"distance_angstrom": 6.46, "interaction_energy_ev": -0.002}
{"distance_angstrom": 7.46, "interaction_energy_ev": -0.001}
{"distance_angstrom": 9.46, "interaction_energy_ev": 0.000}